# Calculated conformers of CC(=O)c1ccc(S(=O)(=O)c2ccccc2)[nH]1 (isolated molecules, atoms numbered as in the SMILES, hydrogens last, from a machine-learned potential, ±0.004 eV)

conformer: shape | energy above the lowest (eV)
1: C1-C2-C4-C5 -2°; C6-C7-S8-O9 -165°; C7-S8-C11-C12 -92° | 0.000
2: C1-C2-C4-C5 0°; C6-C7-S8-O9 -160°; C7-S8-C11-C12 -87° | 0.000
3: C1-C2-C4-C5 -1°; C6-C7-S8-O9 28°; C7-S8-C11-C12 92° | 0.000